Calculated geometry and vibrations (gas phase, Å, at the energy minimum):

**OCC(CO)CCCl, C5H11ClO2**

19
C5H11ClO2
O -1.1845 -1.5090 0.7526
C -0.7162 -1.2038 -0.5455
C 0.3216 -0.0793 -0.5675
C 1.6838 -0.5889 -0.1303
O 1.5580 -1.1391 1.1825
C -0.0988 1.1331 0.2655
C -1.4654 1.6486 -0.1287
Cl -1.8438 3.1675 0.7366
H -0.4046 -1.6629 1.2949
H -0.2902 -2.0912 -1.0274
H -1.5947 -0.9155 -1.1219
H 0.4323 0.2325 -1.6120
H 2.4097 0.2285 -0.1288
H 2.0271 -1.3594 -0.8260
H 2.4081 -1.4832 1.4584
H 0.6360 1.9290 0.1328
H -0.1095 0.8714 1.3219
H -2.2476 0.9431 0.1330
H -1.5212 1.8788 -1.1902

Vibrational wavenumbers, cm⁻¹: 72, 88, 104, 167, 175, 252, 260, 286, 310, 402, 487, 538, 684, 764, 798, 816, 951, 972, 984, 1014, 1080, 1097, 1131, 1157, 1182, 1213, 1243, 1271, 1283, 1316, 1353, 1361, 1392, 1414, 1453, 1457, 1494, 1501, 1519, 1531, 2998, 3009, 3024, 3054, 3058, 3082, 3088, 3117, 3156, 3793, 3864
Zero-point energy: 4.452 eV
Entropy at 298.15 K (vibrations below 60 cm^-1 counted as 60): 405.2 J/(mol K)
Rotational constants (GHz): 2.876, 0.786, 0.717

**OCC(CO)Cc1ccc(Cl)cc1, C10H13ClO2**

26
C10H13ClO2
O 1.4365 -1.5844 -2.7207
C 1.2551 -2.2049 -1.4449
C 0.3643 -1.3173 -0.5940
C -1.0065 -1.1164 -1.2395
O -0.9810 -0.2407 -2.3520
C 1.0549 0.0135 -0.2653
C 0.2707 0.8396 0.7159
C 0.4202 0.6415 2.0883
C -0.3328 1.3613 3.0086
C -1.2497 2.2934 2.5440
Cl -2.2020 3.1911 3.6810
C -1.4172 2.5161 1.1845
C -0.6556 1.7867 0.2786
H 1.9708 -2.1583 -3.2706
H 0.7848 -3.1841 -1.5701
H 2.2228 -2.3436 -0.9553
H 0.1970 -1.8598 0.3434
H -1.4135 -2.0936 -1.5231
H -1.6906 -0.6703 -0.5196
H -0.2730 -0.5486 -2.9266
H 1.2025 0.5728 -1.1877
H 2.0432 -0.2019 0.1476
H 1.1392 -0.0843 2.4473
H -0.2127 1.2060 4.0705
H -2.1355 3.2469 0.8435
H -0.7921 1.9393 -0.7839

Vibrational wavenumbers, cm⁻¹: 37, 54, 56, 102, 145, 177, 230, 237, 269, 286, 322, 372, 382, 406, 417, 471, 533, 540, 642, 656, 705, 732, 795, 833, 844, 860, 930, 949, 961, 977, 988, 1000, 1037, 1080, 1114, 1118, 1134, 1153, 1187, 1197, 1215, 1236, 1246, 1277, 1311, 1326, 1337, 1361, 1390, 1402, 1440, 1452, 1460, 1493, 1515, 1528, 1531, 1621, 1646, 2998, 3008, 3024, 3042, 3056, 3099, 3113, 3170, 3188, 3210, 3212, 3788, 3862
Zero-point energy: 5.858 eV
Entropy at 298.15 K (vibrations below 60 cm^-1 counted as 60): 473.4 J/(mol K)
Rotational constants (GHz): 1.994, 0.289, 0.269

**OC[C@@H](COC(F)(F)F)[C@H]1CO1, C6H9F3O3**

21
C6H9F3O3
O 2.8034 -0.9282 -0.4011
C 1.4082 -0.9058 -0.6079
C 0.8234 0.4890 -0.3968
C -0.5588 0.6264 -1.0001
O -1.4069 -0.3618 -0.3812
C -2.6790 -0.3523 -0.7929
F -2.7947 -0.5505 -2.1110
F -3.3266 -1.3184 -0.1682
F -3.2948 0.8065 -0.5267
C 0.8130 0.9221 1.0511
C 0.4500 0.0334 2.1519
O 1.8244 0.3671 1.9032
H 2.9420 -0.6755 0.5176
H 1.2418 -1.2062 -1.6421
H 0.9004 -1.6369 0.0250
H 1.4677 1.1810 -0.9469
H -0.9767 1.6168 -0.8160
H -0.5279 0.4431 -2.0733
H 0.6619 1.9854 1.2091
H 0.1846 -0.9936 1.9465
H 0.0444 0.4584 3.0599

Vibrational wavenumbers, cm⁻¹: 20, 50, 65, 104, 133, 172, 194, 255, 292, 322, 394, 440, 441, 544, 553, 589, 626, 630, 716, 793, 863, 879, 923, 943, 973, 1025, 1075, 1096, 1107, 1121, 1158, 1171, 1191, 1193, 1229, 1261, 1277, 1294, 1313, 1333, 1389, 1408, 1434, 1442, 1461, 1516, 1528, 1544, 3037, 3046, 3059, 3094, 3115, 3125, 3132, 3228, 3785
Zero-point energy: 4.346 eV
Entropy at 298.15 K (vibrations below 60 cm^-1 counted as 60): 453.0 J/(mol K)
Rotational constants (GHz): 1.698, 0.495, 0.447

**OC[C@@H](COc1ccccc1)Oc1ccccc1, C15H16O3**

34
C15H16O3
O 0.6075 -2.4271 0.9956
C 1.1377 -1.1296 1.1787
C 0.1854 -0.0634 0.6620
C -0.1061 -0.2215 -0.8158
O 1.1086 0.0481 -1.4881
C 1.1042 -0.0592 -2.8469
C -0.0075 -0.4282 -3.5973
C 0.1032 -0.5068 -4.9855
C 1.3002 -0.2200 -5.6226
C 2.4063 0.1507 -4.8590
C 2.3134 0.2309 -3.4799
O -1.0837 -0.1943 1.2965
C -1.2601 0.3279 2.5481
C -2.5227 0.1154 3.1029
C -2.8199 0.6128 4.3606
C -1.8643 1.3252 5.0824
C -0.6115 1.5303 4.5259
C -0.2969 1.0362 3.2602
H -0.2437 -2.4501 1.4401
H 1.3621 -0.9477 2.2326
H 2.0650 -1.0823 0.6122
H 0.6026 0.9323 0.8276
H -0.8810 0.4887 -1.1122
H -0.4470 -1.2383 -1.0189
H -0.9498 -0.6553 -3.1240
H -0.7625 -0.7977 -5.5637
H 1.3758 -0.2829 -6.6981
H 3.3462 0.3780 -5.3419
H 3.1610 0.5158 -2.8736
H -3.2540 -0.4337 2.5273
H -3.8028 0.4473 4.7784
H -2.0960 1.7115 6.0638
H 0.1416 2.0783 5.0745
H 0.6887 1.2086 2.8580

Vibrational wavenumbers, cm⁻¹: 19, 33, 39, 54, 80, 90, 141, 171, 209, 235, 237, 267, 276, 358, 369, 419, 419, 470, 502, 514, 515, 593, 611, 623, 626, 679, 703, 704, 764, 765, 808, 831, 834, 848, 867, 899, 902, 959, 978, 980, 997, 999, 1015, 1015, 1027, 1045, 1047, 1077, 1093, 1106, 1110, 1144, 1167, 1171, 1172, 1194, 1195, 1236, 1259, 1272, 1286, 1324, 1333, 1347, 1360, 1360, 1373, 1393, 1429, 1447, 1491, 1492, 1506, 1518, 1532, 1537, 1637, 1639, 1651, 1654, 3034, 3036, 3058, 3094, 3125, 3185, 3186, 3192, 3192, 3205, 3205, 3212, 3213, 3222, 3223, 3824
Zero-point energy: 7.640 eV
Entropy at 298.15 K (vibrations below 60 cm^-1 counted as 60): 537.0 J/(mol K)
Rotational constants (GHz): 1.251, 0.152, 0.150